Computed positions (Å) and forces (eV/Å, ±0.009), distorted molecules. Atoms in the order of the SMILES, hydrogens last

C#CCc1cccc(/C=C/C(=C)C)c1

Energy above the relaxed shape: 2.20 eV

28
positions, forces
C 4.58 -2.22 3.29 -3.25 1.12 -0.66
C 3.47 -1.81 3.04 0.95 0.49 0.34
C 2.20 -1.19 2.83 -3.73 -1.73 0.24
C 1.79 -0.93 1.41 1.47 -2.06 -3.55
C 2.51 -1.51 0.24 -0.22 1.31 5.88
C 2.17 -1.25 -1.00 -0.53 -0.34 -2.62
C 0.97 -0.59 -1.19 -1.55 1.29 -6.24
C 0.14 -0.05 -0.24 3.11 -1.98 1.56
C -1.03 0.65 -0.42 -3.72 1.58 -4.04
C -1.73 0.85 -1.62 2.70 -1.76 -0.21
C -2.92 1.62 -1.79 -1.14 -1.10 -2.21
C -3.58 1.57 -3.00 0.42 1.58 3.36
C -3.56 2.26 -0.66 1.90 -0.29 2.86
C 0.64 -0.30 1.05 -2.01 1.29 2.76
H 5.50 -2.57 3.39 3.22 -1.30 0.49
H 1.37 -1.98 3.26 1.80 1.87 -0.77
H 1.99 -0.26 3.34 0.58 -0.12 0.60
H 3.38 -2.03 0.49 1.59 -1.00 0.21
H 2.80 -1.65 -1.81 -0.77 0.45 0.27
H 0.64 -0.41 -2.37 0.95 -0.49 3.08
H -1.52 1.14 0.37 -0.07 0.38 1.52
H -1.31 0.33 -2.59 -0.85 1.10 1.90
H -3.09 1.08 -3.75 0.79 -1.21 -2.31
H -4.46 2.17 -3.14 -0.18 -0.19 -0.26
H -4.40 2.80 -0.90 -2.03 0.95 -0.65
H -2.87 2.98 -0.18 -0.06 -0.09 -0.10
H -3.77 1.54 0.16 -0.08 0.37 -0.65
H -0.03 0.04 1.90 0.72 -0.10 -0.81

COCc1nccc(OC)n1

Energy above the relaxed shape: 0.16 eV

21
positions, forces
C -0.52 -2.71 -0.74 0.01 0.01 -0.02
O 0.37 -2.49 0.34 0.00 -0.01 0.02
C 1.42 -1.63 -0.02 0.00 0.01 -0.01
C 0.96 -0.22 -0.34 0.00 0.01 -0.03
N 1.45 0.33 -1.44 -0.01 0.00 0.01
C 1.05 1.59 -1.69 0.02 -0.03 0.00
C 0.17 2.27 -0.88 -0.03 0.04 0.01
C -0.28 1.57 0.25 0.01 -0.01 0.00
O -1.14 2.20 1.06 -0.06 0.02 0.07
C -1.57 1.46 2.21 -1.57 1.52 1.11
N 0.11 0.34 0.53 -0.01 0.00 0.02
H -1.05 -1.79 -1.02 -0.01 0.00 -0.01
H 0.01 -3.09 -1.62 -0.01 0.00 0.01
H -1.25 -3.44 -0.41 0.00 0.00 0.00
H 1.97 -2.01 -0.89 0.00 0.00 0.00
H 2.09 -1.59 0.84 0.00 0.00 0.01
H 1.45 2.06 -2.58 0.00 0.01 0.00
H -0.16 3.28 -1.08 0.00 -0.02 0.00
H -0.73 1.21 2.85 -0.04 0.07 0.05
H -2.33 2.18 2.77 1.74 -1.67 -1.28
H -2.07 0.54 1.91 -0.07 0.06 0.03

CC(=O)Cc1ncccc1B(O)O

Energy above the relaxed shape: 8.31 eV

23
positions, forces
C -2.73 -1.50 0.36 -1.40 -5.61 -2.57
C -1.32 -1.61 -0.21 -5.23 -6.01 6.48
O -0.56 -2.50 0.05 1.59 -2.35 1.03
C -0.95 -0.69 -1.00 3.58 11.53 -10.70
C -0.39 0.58 -0.30 4.83 -0.54 1.75
N -1.18 1.55 0.21 0.78 -1.47 0.29
C -0.60 2.44 1.07 -0.93 -1.38 -2.60
C 0.76 2.56 1.24 2.12 1.32 1.76
C 1.73 1.68 0.74 -14.09 -3.59 -4.14
C 1.13 0.49 -0.07 -1.19 3.65 1.26
B 2.12 -0.63 -0.75 7.80 32.77 6.27
O 3.45 -0.03 -0.91 -4.99 3.49 1.98
O 1.89 -1.64 -0.91 -8.89 -32.61 -4.28
H -3.52 -1.77 -0.56 2.16 0.90 2.17
H -3.00 -0.60 0.73 -0.55 2.90 1.07
H -2.92 -2.35 1.08 0.35 1.09 -0.45
H -1.70 -0.09 -1.57 -0.47 -1.29 0.37
H -0.23 -1.01 -1.85 -0.99 0.42 1.82
H -1.38 3.06 1.43 0.13 1.03 0.81
H 1.10 3.42 1.89 -0.41 -1.10 -0.78
H 2.62 1.70 0.89 10.37 0.54 1.72
H 3.93 -0.68 -1.23 3.93 -4.33 -2.25
H 1.02 -2.10 -0.53 1.48 0.65 -1.01